**Conformers of CSCC(C)(C)c1ccc2ccccc2c1, calculated (gas phase, atoms numbered as in the SMILES, hydrogens last, ±0.1 kcal/mol)**

conformer: shape | energy above the lowest (kcal/mol)
1: C1-S2-C3-C4 -87°; S2-C3-C4-C5 -60°; C3-C4-C7-C8 64° | 0.00
2: C1-S2-C3-C4 89°; S2-C3-C4-C5 180°; C3-C4-C7-C8 103° | 0.61
3: C1-S2-C3-C4 -96°; S2-C3-C4-C5 57°; C3-C4-C7-C8 -64° | 1.37
4: C1-S2-C3-C4 175°; S2-C3-C4-C5 -67°; C3-C4-C7-C8 58° | 1.41
5: C1-S2-C3-C4 -180°; S2-C3-C4-C5 -65°; C3-C4-C7-C8 58° | 1.43